Reaction enthalpies from bond strengths, computed (isolated molecules, 298.15 K, bond dissociation enthalpies in kJ/mol, from a machine-learned potential, ±2 kJ/mol):

CSc1nc(C2CC2)co1 + hydrogen bromide (Br) → bromocyclopropane (BrC1CC1) + CSc1ncco1
Broken: C-C in CSc1nc(C2CC2)co1 507.4, Br-H in hydrogen bromide (Br) 364.7
Formed: C-Br in bromocyclopropane (BrC1CC1) 324.3, C-H in CSc1ncco1 497.8
ΔH = 872.1 - 822.1 = 50.0 kJ/mol

CSc1nc(N(C)C)co1 + water (O) → CSc1nc(O)co1 + dimethylamine (CNC)
Broken: C-N in CSc1nc(N(C)C)co1 433.1, O-H in water (O) 496.4
Formed: C-O in CSc1nc(O)co1 491.7, N-H in dimethylamine (CNC) 392.6
ΔH = 929.5 - 884.3 = 45.2 kJ/mol